Reaction enthalpies from bond strengths (computed, isolated molecules, 298.15 K, bond dissociation enthalpies in kJ/mol, ±3 kJ/mol)

O=Cc1cc[nH]c1Cl + OO -> O + O=C(O)c1cc[nH]c1Cl; broken H-C in O=Cc1cc[nH]c1Cl 378.8, O-O in OO 209.5; formed H-O in O 496.4, C-O in O=C(O)c1cc[nH]c1Cl 453.0; ΔH 588.3 - 949.4 = -361.1 kJ/mol

O=Cc1ccc(Oc2nnc(C(=O)Nc3cccnc3)s2)cc1 + ClCl -> Cl + O=Cc1ccc(Oc2nnc(C(=O)Nc3cccnc3)s2)cc1Cl; broken H-C in O=Cc1ccc(Oc2nnc(C(=O)Nc3cccnc3)s2)cc1 475.7, Cl-Cl in ClCl 242.0; formed H-Cl in Cl 431.1, C-Cl in O=Cc1ccc(Oc2nnc(C(=O)Nc3cccnc3)s2)cc1Cl 397.8; ΔH 717.7 - 828.9 = -111.2 kJ/mol